**Calculated bond lengths and angles (isolated molecules, atoms numbered as in the SMILES, hydrogens last)**

N#CC/C=C/OCc1ccc(F)cc1:

| bond | length (Å) |
| --- | --- |
| N1#C2 | 1.156 |
| C2-C3 | 1.468 |
| C3-C4 | 1.503 |
| C4=C5 | 1.334 |
| C5-O6 | 1.352 |
| O6-C7 | 1.422 |
| C7-C8 | 1.507 |
| C8:C9 | 1.391 |
| C9:C10 | 1.391 |
| C10:C11 | 1.382 |
| C11-F12 | 1.343 |
| C11:C13 | 1.384 |
| C13:C14 | 1.389 |
| C14:C8 | 1.393 |

| angle | value (degrees) |
| --- | --- |
| N1-C2-C3 | 178.9 |
| C2-C3-C4 | 111.8 |
| C3-C4-C5 | 120.6 |
| C4-C5-O6 | 128.1 |
| C5-O6-C7 | 116.8 |
| O6-C7-C8 | 113.3 |
| C7-C8-C9 | 120.3 |
| C7-C8-C14 | 120.4 |
| C9-C8-C14 | 119.2 |
| C8-C9-C10 | 120.9 |
| C9-C10-C11 | 118.3 |
| C10-C11-F12 | 118.9 |
| C10-C11-C13 | 122.3 |
| F12-C11-C13 | 118.8 |

N#CC/C=C\OCc1ccc(F)cc1:

| bond | length (Å) |
| --- | --- |
| N1#C2 | 1.156 |
| C2-C3 | 1.467 |
| C3-C4 | 1.507 |
| C4=C5 | 1.332 |
| C5-O6 | 1.356 |
| O6-C7 | 1.426 |
| C7-C8 | 1.505 |
| C8:C9 | 1.392 |
| C9:C10 | 1.391 |
| C10:C11 | 1.382 |
| C11-F12 | 1.343 |
| C11:C13 | 1.384 |
| C13:C14 | 1.389 |
| C14:C8 | 1.395 |

| angle | value (degrees) |
| --- | --- |
| N1-C2-C3 | 178.4 |
| C2-C3-C4 | 111.6 |
| C3-C4-C5 | 121.4 |
| C4-C5-O6 | 120.5 |
| C5-O6-C7 | 114.5 |
| O6-C7-C8 | 112.6 |
| C7-C8-C9 | 120.2 |
| C7-C8-C14 | 120.4 |
| C9-C8-C14 | 119.4 |
| C8-C9-C10 | 120.9 |
| C9-C10-C11 | 118.2 |
| C10-C11-F12 | 118.7 |
| C10-C11-C13 | 122.4 |
| F12-C11-C13 | 118.9 |

N#CC/C=C\OCc1ccc([N+](=O)[O-])cc1:

| bond | length (Å) |
| --- | --- |
| N1#C2 | 1.156 |
| C2-C3 | 1.467 |
| C3-C4 | 1.507 |
| C4=C5 | 1.331 |
| C5-O6 | 1.358 |
| O6-C7 | 1.421 |
| C7-C8 | 1.507 |
| C8:C9 | 1.395 |
| C9:C10 | 1.388 |
| C10:C11 | 1.386 |
| C11-N12 | 1.469 |
| N12=O13 | 1.223 |
| N12-O14 | 1.221 |
| C11:C15 | 1.385 |
| C15:C16 | 1.388 |
| C16:C8 | 1.393 |

| angle | value (degrees) |
| --- | --- |
| N1-C2-C3 | 178.6 |
| C2-C3-C4 | 111.7 |
| C3-C4-C5 | 121.7 |
| C4-C5-O6 | 120.5 |
| C5-O6-C7 | 114.6 |
| O6-C7-C8 | 112.7 |
| C7-C8-C9 | 120.4 |
| C7-C8-C16 | 119.8 |
| C9-C8-C16 | 119.8 |
| C8-C9-C10 | 120.2 |
| C9-C10-C11 | 118.6 |
| C10-C11-N12 | 119.0 |
| C10-C11-C15 | 122.4 |
| N12-C11-C15 | 118.6 |

N#CC/C=C/OCc1ccccc1:

| bond | length (Å) |
| --- | --- |
| N1#C2 | 1.156 |
| C2-C3 | 1.463 |
| C3-C4 | 1.505 |
| C4=C5 | 1.334 |
| C5-O6 | 1.354 |
| O6-C7 | 1.419 |
| C7-C8 | 1.508 |
| C8:C9 | 1.393 |
| C9:C10 | 1.390 |
| C10:C11 | 1.392 |
| C11:C12 | 1.390 |
| C12:C13 | 1.391 |
| C13:C8 | 1.392 |

| angle | value (degrees) |
| --- | --- |
| N1-C2-C3 | 179.0 |
| C2-C3-C4 | 113.5 |
| C3-C4-C5 | 123.1 |
| C4-C5-O6 | 127.5 |
| C5-O6-C7 | 117.0 |
| O6-C7-C8 | 113.6 |
| C7-C8-C9 | 120.6 |
| C7-C8-C13 | 120.0 |
| C9-C8-C13 | 119.3 |
| C8-C9-C10 | 120.2 |
| C9-C10-C11 | 120.3 |
| C10-C11-C12 | 119.7 |
| C11-C12-C13 | 120.0 |
| C12-C13-C8 | 120.5 |